## Electron affinities of radicals, computed (isolated molecules, 298.15 K, ±0.6 kcal/mol)

radical	anion	electron affinity (kcal/mol)
CC(C)C1=Cc2ccccc2[N]1	CC(C)c1cc2ccccc2[n-]1	56.3
[CH2]C(=O)Oc1cc(Br)nc(N(C)C)n1	[CH2-]C(=O)Oc1cc(Br)nc(N(C)C)n1	60.6
C[CH]C(=O)N(C)CC(C)(C)C	C[CH-]C(=O)N(C)CC(C)(C)C	32.9
COC(=O)c1ccc2ccc([O])nc2c1	COC(=O)c1ccc2ccc([O-])nc2c1	73.4